Geometry, computed (isolated molecules, Å, at the energy minimum)

C[C@@H]1CO[C@@H]2CCN[C@@H]2[C@H]1NC(=O)OB(O)c1nnc(Br)s1, C11H16BBrN4O4S:

Rotational constants (GHz): 0.656, 0.061, 0.060

38
C[C@@H]1CO[C@@H]2CCN[C@@H]2[C@H]1NC(=O)OB(O)c1nnc(Br)s1 C11H16BBrN4O4S
O -0.157 2.957 2.156
C -0.624 0.567 1.809
H -2.294 1.913 -0.033
B 1.029 -2.530 -2.436
H 0.509 0.909 4.586
N -0.528 0.033 -0.577
H 1.455 2.184 3.810
H -0.845 2.259 -2.050
O 0.125 -1.709 -1.785
H -1.044 4.278 0.925
C 0.530 -0.599 -1.107
C -0.844 2.961 -1.218
H 2.071 -0.470 3.348
C 0.429 -3.777 -3.165
H 0.670 1.408 0.324
C 1.462 0.226 2.776
Br -0.037 -7.291 -5.417
H 0.164 3.365 -1.113
H -2.165 3.249 1.827
H 2.091 0.657 1.996
C -1.221 3.261 1.272
N -1.112 -5.233 -3.884
N -0.842 -4.096 -3.176
C -0.028 -5.740 -4.389
H -1.637 0.161 1.856
H -1.299 1.864 3.457
C -0.416 1.733 2.823
O 2.352 -2.330 -2.484
C -1.269 2.284 0.077
C -0.369 1.092 0.396
N 0.345 -0.480 2.138
H -1.516 3.783 -1.464
O 1.689 -0.232 -1.039
H 2.564 -1.519 -1.986
H -0.067 -1.116 2.808
C 0.817 1.323 3.626
S 1.416 -4.885 -4.050
H -1.403 -0.460 -0.634

C[C@@H]1CO[C@H]2CCN[C@@H]2[C@@H]1NC(=O)OB(O)c1nnc(Br)s1, C11H16BBrN4O4S:

Rotational constants (GHz): 0.412, 0.091, 0.083

38
C[C@@H]1CO[C@H]2CCN[C@@H]2[C@@H]1NC(=O)OB(O)c1nnc(Br)s1 C11H16BBrN4O4S
H -0.380 -2.389 -3.114
N 0.150 1.187 0.745
H 2.899 2.814 0.345
C -2.779 -0.501 2.559
H 1.271 -2.739 -2.618
H 2.849 -0.799 -2.046
B -1.550 -1.457 2.387
C 2.184 -0.116 -2.597
H 0.102 3.327 0.851
S -3.921 -0.617 3.844
H -0.841 1.213 0.955
H -0.135 1.540 -1.342
C 1.928 2.587 -0.088
C 0.154 -0.547 -1.129
C 0.264 -1.942 0.919
N -3.002 0.518 1.762
O 0.837 -2.677 1.704
O -0.981 -1.445 1.129
H 1.701 3.343 -0.838
H 0.146 0.058 -3.154
Br -6.189 1.535 3.924
C 0.742 -0.629 -2.549
H -0.914 -0.756 -1.173
H 1.706 -1.845 -0.426
N 0.757 -1.554 -0.268
H 1.195 2.538 1.987
O 2.331 1.198 -2.085
C 0.405 0.876 -0.647
H 2.447 0.496 -0.156
C 0.645 -2.023 -3.152
O -1.124 -2.187 3.423
C 1.877 1.224 -0.750
C -4.664 0.777 3.176
H 2.528 -0.087 -3.629
N -4.092 1.262 2.116
H -0.316 -2.664 3.156
C 0.803 2.497 0.973
H 0.964 -2.014 -4.194

C[C@@H]1CO[C@@H]2CS[C@@H](C(F)(F)F)O[C@]12N, C8H12F3NO2S:

Rotational constants (GHz): 0.888, 0.479, 0.390

27
C[C@@H]1CO[C@@H]2CS[C@@H](C(F)(F)F)O[C@]12N C8H12F3NO2S
H 1.362 2.140 -0.446
C 2.327 0.347 0.209
C 0.343 0.597 1.403
C -0.466 -0.311 2.304
N -1.089 1.431 -0.412
F -2.984 -2.763 0.083
C -2.381 -1.604 -0.175
H -1.266 1.419 -1.408
H 1.483 -0.199 -2.412
S -0.436 -2.031 1.763
H 2.514 -0.663 -0.163
H 0.183 1.628 1.735
H -1.942 1.159 0.054
O 1.718 0.266 1.501
F -2.956 -0.678 0.609
H -1.489 0.048 2.394
C 1.328 1.073 -0.675
C 1.520 0.859 -2.164
H -0.012 -0.310 3.294
H 3.274 0.877 0.304
H 2.483 1.257 -2.480
O -0.117 -0.773 -0.617
F -2.659 -1.274 -1.438
C 0.005 0.572 -0.091
H -0.624 -2.687 -0.468
C -0.868 -1.751 0.035
H 0.750 1.374 -2.739

C[C@@H]1CO[C@@H]2CS[C@H](C(F)(F)F)O[C@@]12N, C8H12F3NO2S:

Rotational constants (GHz): 0.970, 0.396, 0.327

27
C[C@@H]1CO[C@@H]2CS[C@H](C(F)(F)F)O[C@@]12N C8H12F3NO2S
H 2.322 2.439 1.631
S -1.441 -2.025 -1.154
H -1.655 0.892 -0.339
O 0.519 -0.094 -1.101
C 0.169 0.008 0.291
H 1.669 -1.085 1.071
F -0.590 -1.735 -4.015
C -2.119 -1.101 0.275
C -0.334 1.476 2.058
H -1.148 0.070 -2.307
F 0.994 -0.307 -3.715
H -3.178 -0.911 0.126
H 0.402 2.097 0.128
H 0.084 1.019 2.955
O -1.532 0.760 1.708
C 2.096 1.439 1.263
C -0.460 -0.683 -1.915
C 0.633 1.339 0.879
N 0.658 -1.085 1.074
F 1.105 -2.243 -2.782
C -1.341 0.182 0.438
H 2.345 0.734 2.055
C 0.277 -1.259 -3.119
H 2.738 1.249 0.403
H -0.589 2.515 2.266
H -1.981 -1.726 1.154
H 0.357 -1.964 0.673

C[C@@H]1CO[C@@H]2CS[C@H](C(F)(F)F)O[C@]12N, C8H12F3NO2S:

Rotational constants (GHz): 0.860, 0.444, 0.378

27
C[C@@H]1CO[C@@H]2CS[C@H](C(F)(F)F)O[C@]12N C8H12F3NO2S
H 1.099 -2.143 -0.969
H 0.460 0.061 3.336
F -2.424 1.741 -1.276
O 1.300 1.098 1.797
H -1.643 -1.546 1.230
N 1.552 -1.266 -0.753
H 1.379 -1.514 1.734
C 0.724 -0.429 0.053
H 1.839 -0.810 -1.608
C 0.447 -1.032 1.434
H 1.372 2.981 -0.261
F -2.871 -0.269 -1.905
C 1.405 0.923 0.389
H -0.541 -2.865 0.841
C -2.033 0.756 -2.080
C 0.286 0.220 2.275
F -2.163 1.171 -3.341
H -0.795 -2.410 2.519
S 0.576 1.699 -2.080
H -0.361 -0.446 -2.555
H -0.709 0.657 2.135
O -0.585 -0.167 -0.513
H -0.226 2.315 0.102
H 2.463 0.875 0.131
C 0.749 2.093 -0.326
C -0.597 0.324 -1.814
C -0.703 -2.017 1.507

C[C@@H]1CO[C@@H]2CS[C@@H](NO)C[C@@H]2C1, C9H17NO2S:

Rotational constants (GHz): 1.261, 0.444, 0.390

30
C[C@@H]1CO[C@@H]2CS[C@@H](NO)C[C@@H]2C1 C9H17NO2S
H 1.814 0.350 -2.340
H 0.773 -1.572 2.127
S -0.326 1.209 -2.862
C 1.186 -0.590 1.881
H -0.700 0.443 2.150
O -3.674 -0.610 -1.959
C 1.881 -0.008 3.101
O 1.545 -1.348 -0.399
H 1.176 0.134 3.920
H 2.319 0.964 2.867
H -2.534 0.714 0.082
C 0.474 -0.593 -0.949
H -2.317 -0.527 -3.360
H 2.680 -0.660 3.453
H 2.966 -1.465 1.010
C -1.576 0.835 -0.426
C -1.818 0.794 -1.923
H 0.017 -1.269 -1.668
H -1.215 1.837 -0.183
H -3.701 -1.418 -1.443
N -2.286 -0.530 -2.345
C 0.067 0.311 1.383
H -2.553 1.556 -2.196
H 2.624 0.190 0.489
H -1.118 -1.133 0.339
C 2.166 -0.777 0.738
C -0.579 -0.213 0.100
C 0.963 0.626 -1.720
H 0.490 1.306 1.194
H 1.259 1.443 -1.062